Vibrations (computed, isolated molecules, harmonic)

**C[S@](=O)/C(=C/c1ccco1)C1CC1, C10H12O2S**

Harmonic vibrations (cm^-1): 37, 61, 66, 93, 105, 157, 176, 219, 226, 259, 345, 358, 370, 417, 433, 593, 606, 678, 686, 732, 745, 752, 797, 822, 826, 884, 887, 900, 933, 941, 950, 958, 975, 1002, 1035, 1060, 1084, 1107, 1116, 1124, 1142, 1188, 1204, 1225, 1246, 1301, 1321, 1331, 1406, 1428, 1458, 1470, 1474, 1510, 1525, 1599, 1694, 3045, 3148, 3149, 3153, 3154, 3155, 3158, 3235, 3248, 3259, 3269, 3290
Zero-point energy: 124.8 kcal/mol
Entropy at 298.15 K (vibrations below 60 cm^-1 counted as 60): 477.1 J/(mol K)
Rotational constants (GHz): 1.212, 0.467, 0.368

**C[S@](=O)/C(=C/c1cccs1)C1CC1, C10H12OS2**

Harmonic vibrations (cm^-1): 34, 67, 75, 93, 106, 157, 172, 205, 223, 253, 329, 341, 358, 409, 427, 512, 581, 596, 618, 677, 690, 712, 746, 765, 798, 832, 840, 868, 886, 919, 940, 948, 951, 976, 1001, 1060, 1070, 1088, 1098, 1116, 1128, 1145, 1206, 1222, 1243, 1261, 1322, 1333, 1372, 1422, 1458, 1468, 1470, 1473, 1511, 1553, 1676, 3045, 3136, 3138, 3148, 3152, 3156, 3158, 3212, 3227, 3236, 3248, 3252
Zero-point energy: 122.8 kcal/mol
Entropy at 298.15 K (vibrations below 60 cm^-1 counted as 60): 483.5 J/(mol K)
Rotational constants (GHz): 1.117, 0.406, 0.321

**C[S@](=O)/C=C(/C#N)C1CC1, C7H9NOS**

Harmonic vibrations (cm^-1): 32, 72, 106, 136, 156, 211, 222, 240, 300, 340, 364, 438, 503, 599, 636, 681, 700, 792, 800, 826, 848, 917, 940, 955, 977, 1029, 1062, 1090, 1125, 1149, 1200, 1210, 1230, 1329, 1342, 1405, 1454, 1472, 1476, 1512, 1638, 2270, 3047, 3149, 3152, 3156, 3162, 3169, 3238, 3239, 3253
Zero-point energy: 92.0 kcal/mol
Entropy at 298.15 K (vibrations below 60 cm^-1 counted as 60): 431.1 J/(mol K)
Rotational constants (GHz): 1.909, 0.740, 0.588